Calculated isomers (gas phase, 298.15 K)

C18H29N3O2 (±0.3 kcal/mol)

isomer: ΔH relative to the lowest isomer listed (kcal/mol)
CC(=O)/C(=C\[C@H]1CCC[C@H](C(C)(C)C)C1)N[C@@H]1ONC[C@H]1C#N: 8.0
CC(=O)/C(=C/[C@H]1CCC[C@H](C(C)(C)C)C1)N[C@H]1ONC[C@@H]1C#N: 3.1
CC(=O)/C(=C/[C@H]1CCC[C@@H](C(C)(C)C)C1)N[C@H]1ONC[C@@H]1C#N: 0.0
CC(=O)/C(=C/[C@H]1CCC[C@H](C(C)(C)C)C1)N[C@H]1ONC[C@H]1C#N: 0.3

C12H13N3O3 (±0.8 kcal/mol)

COC[C@H](C)c1ccc2cc([N+](=O)[O-])nnc2c1: 67.1
O=C(CCO)c1cc(CCO)c2ncnnc2c1: 0.0
CCc1c(O)cnc2c(CC)nc([N+](=O)[O-])cc12: 25.4
COC(=O)c1ccccc1CCCc1nnon1: 20.6

C16H24N2O3S2 (±0.3 kcal/mol)

CN(C)c1cccc(NS(=O)(=O)[C@]23OCC[C@H]2CCC[C@@H]3S)c1: 1.3
CN(C)c1cccc(NS(=O)(=O)[C@]23OCC[C@H]2CCC[C@H]3S)c1: 0.0
CN(C)c1cccc(NS(=O)(=O)[C@]23OCC[C@@H]2CCC[C@@H]3S)c1: 3.6
CN(C)c1cccc(NS(=O)(=O)[C@]23OCC[C@@H]2CCC[C@H]3S)c1: 6.1

C8H13ClO2 (±0.5 kcal/mol)

C=C[C@H](COC)O/C=C\CCl: 11.6
C=C[C@H](CCO)O/C=C\CCl: 0.0